Calculated enthalpies of isomers (isolated molecules, 298.15 K, ±0.18 kcal/mol)

**C4H6O3**

isomer	enthalpy above the lowest of these (kcal/mol)
O=C(O)/C=C/CO	0.0
O=C(O)/C=C\CO	0.8

**C7H11NO**

isomer	enthalpy above the lowest of these (kcal/mol)
C=C/C(CC(=C)C)=N/O	0.0
C=C/C(CC(=C)C)=N\O	0.7